Vibrations, computed (gas phase, harmonic)

C=C(C)C(=N)COC(C)=O, C7H11NO2

Harmonic vibrations (cm^-1): 35, 43, 60, 76, 90, 184, 228, 307, 317, 340, 360, 443, 496, 562, 577, 612, 663, 712, 818, 864, 928, 929, 937, 994, 1020, 1056, 1067, 1074, 1077, 1118, 1246, 1277, 1320, 1372, 1411, 1416, 1449, 1458, 1478, 1479, 1481, 1488, 1500, 1661, 1692, 1816, 3051, 3067, 3080, 3123, 3138, 3139, 3141, 3157, 3184, 3243, 3455
Zero-point energy: 109.1 kcal/mol
Entropy at 298.15 K (vibrations below 60 cm^-1 counted as 60): 443.3 J/(mol K)
Rotational constants (GHz): 3.114, 0.679, 0.633

CC(=O)N/C=C\N(C)Cc1ccc(Cl)cc1, C12H15ClN2O

Harmonic vibrations (cm^-1): 30, 38, 50, 58, 76, 90, 101, 142, 174, 218, 238, 250, 292, 321, 331, 370, 381, 417, 434, 448, 522, 552, 610, 612, 642, 651, 670, 692, 736, 777, 820, 842, 854, 886, 959, 964, 980, 988, 1000, 1008, 1034, 1038, 1059, 1118, 1120, 1139, 1158, 1167, 1195, 1230, 1240, 1243, 1276, 1298, 1316, 1344, 1379, 1402, 1412, 1437, 1455, 1477, 1490, 1498, 1500, 1512, 1523, 1532, 1622, 1647, 1729, 1758, 2962, 2969, 3054, 3074, 3085, 3111, 3135, 3140, 3144, 3174, 3188, 3208, 3214, 3238, 3622
Zero-point energy: 158.5 kcal/mol
Entropy at 298.15 K (vibrations below 60 cm^-1 counted as 60): 542.2 J/(mol K)
Rotational constants (GHz): 0.673, 0.362, 0.275

C1CCO[C@H]2OCN[C@@H]2CC1, C8H15NO2

Harmonic vibrations (cm^-1): 35, 95, 175, 215, 260, 294, 299, 369, 381, 423, 454, 481, 527, 666, 717, 744, 832, 834, 887, 892, 949, 955, 975, 1017, 1022, 1041, 1059, 1086, 1123, 1126, 1138, 1162, 1170, 1188, 1206, 1252, 1266, 1291, 1299, 1314, 1334, 1344, 1372, 1387, 1391, 1397, 1400, 1414, 1421, 1436, 1475, 1478, 1489, 1498, 1499, 1505, 1536, 2997, 3008, 3017, 3023, 3025, 3027, 3044, 3047, 3066, 3070, 3074, 3076, 3097, 3144, 3486
Zero-point energy: 147.0 kcal/mol
Entropy at 298.15 K (vibrations below 60 cm^-1 counted as 60): 402.3 J/(mol K)
Rotational constants (GHz): 1.798, 0.946, 0.673

Nc1ccc([C@H]2C=CCOO2)cc1, C10H11NO2

Harmonic vibrations (cm^-1): 31, 71, 85, 193, 215, 281, 289, 343, 353, 400, 409, 418, 491, 535, 552, 610, 624, 652, 672, 741, 811, 829, 830, 840, 855, 904, 934, 955, 965, 975, 979, 1029, 1035, 1074, 1093, 1096, 1144, 1186, 1197, 1226, 1268, 1300, 1309, 1328, 1355, 1362, 1384, 1418, 1475, 1478, 1561, 1635, 1657, 1675, 1703, 3021, 3022, 3084, 3171, 3172, 3175, 3187, 3191, 3195, 3568, 3670
Zero-point energy: 121.9 kcal/mol
Entropy at 298.15 K (vibrations below 60 cm^-1 counted as 60): 432.0 J/(mol K)
Rotational constants (GHz): 2.511, 0.401, 0.382

CC(=O)NCNC(=O)CC(C)C, C8H16N2O2

Harmonic vibrations (cm^-1): 26, 27, 35, 60, 68, 79, 141, 196, 211, 233, 258, 307, 329, 373, 386, 418, 437, 492, 502, 557, 617, 644, 718, 747, 847, 858, 894, 929, 934, 976, 985, 1011, 1060, 1076, 1098, 1116, 1153, 1162, 1200, 1228, 1277, 1281, 1321, 1353, 1377, 1389, 1406, 1409, 1423, 1427, 1468, 1481, 1481, 1492, 1493, 1502, 1512, 1514, 1538, 1542, 1737, 1744, 3024, 3027, 3035, 3055, 3059, 3093, 3096, 3104, 3110, 3113, 3114, 3144, 3149, 3174, 3640, 3643
Zero-point energy: 153.2 kcal/mol
Entropy at 298.15 K (vibrations below 60 cm^-1 counted as 60): 504.1 J/(mol K)
Rotational constants (GHz): 1.390, 0.548, 0.463

COOCc1ccccc1, C8H10O2

Harmonic vibrations (cm^-1): 34, 65, 105, 155, 221, 262, 356, 410, 430, 453, 495, 623, 628, 710, 766, 807, 839, 861, 932, 989, 996, 1008, 1020, 1035, 1050, 1062, 1109, 1174, 1184, 1198, 1215, 1240, 1279, 1337, 1360, 1384, 1455, 1477, 1482, 1491, 1519, 1534, 1635, 1655, 3031, 3047, 3105, 3112, 3135, 3173, 3179, 3188, 3198, 3207
Zero-point energy: 103.5 kcal/mol
Entropy at 298.15 K (vibrations below 60 cm^-1 counted as 60): 401.6 J/(mol K)
Rotational constants (GHz): 2.458, 0.895, 0.856